**Acidities (computed, isolated molecules, 298.15 K, machine-learned potential, ±2 kJ/mol)**

**N#CCC=NCC(F)(F)F**

| ion formed | atom | deprotonation enthalpy (kJ/mol) |
| --- | --- | --- |
| N#C[CH-]C=NCC(F)(F)F | C | 1405 |

**N#CCC=NCC1CC1**

| ion formed | atom | deprotonation enthalpy (kJ/mol) |
| --- | --- | --- |
| N#C[CH-]C=NCC1CC1 | C | 1431 |

**N#CCC=NCCC#N**

| ion formed | atom | deprotonation enthalpy (kJ/mol) |
| --- | --- | --- |
| N#C[CH-]C=NCCC#N | C | 1408 |
| N#C[CH-]CN=CCC#N | C | 1512 |

**N#CCC=NCCC(=O)O**

| ion formed | atom | deprotonation enthalpy (kJ/mol) |
| --- | --- | --- |
| N#C[CH-]C=NCCC(=O)O | C | 1364 |
| N#CCC=NCCC(=O)[O-] | O | 1404 |
| N#CCC=NC[CH-]C(=O)O | C | 1489 |

**N#CCCN=CC1CCC1**

| ion formed | atom | deprotonation enthalpy (kJ/mol) |
| --- | --- | --- |
| N#C[CH-]CN=CC1CCC1 | C | 1543 |

**N#CCCN=C[N+](=O)[O-]**

| ion formed | atom | deprotonation enthalpy (kJ/mol) |
| --- | --- | --- |
| N#C[CH-]CN=C[N+](=O)[O-] | C | 1479 |

**N#CCN=CC(=O)O**

| ion formed | atom | deprotonation enthalpy (kJ/mol) |
| --- | --- | --- |
| N#C[CH-]N=CC(=O)O | C | 1362 |
| N#CCN=CC(=O)[O-] | O | 1363 |

**N#CCN=CCF**

| ion formed | atom | deprotonation enthalpy (kJ/mol) |
| --- | --- | --- |
| N#C[CH-]N=CCF | C | 1444 |

**N#CCN=CCN**

| ion formed | atom | deprotonation enthalpy (kJ/mol) |
| --- | --- | --- |
| N#C[CH-]N=CCN | C | 1478 |
| N#CCN=CC[NH-] | N | 1587 |

**N#CCN=Cc1ccc(C(F)(F)F)cc1**

| ion formed | atom | deprotonation enthalpy (kJ/mol) |
| --- | --- | --- |
| N#C[CH-]N=Cc1ccc(C(F)(F)F)cc1 | C | 1401 |

**N#Cc1ccc(C=NCC=O)cc1**

| ion formed | atom | deprotonation enthalpy (kJ/mol) |
| --- | --- | --- |
| N#Cc1ccc(C=N[CH-]C=O)cc1 | C | 1372 |